# Electron affinities of radicals, calculated (gas phase, 298.15 K, ±2 kJ/mol)

radical	anion	electron affinity (kJ/mol)
CC(C)c1cccc(C[O])c1	CC(C)c1cccc(C[O-])c1	209
[CH2]S(=O)(=O)c1cccc(C(C)C)c1	[CH2-]S(=O)(=O)c1cccc(C(C)C)c1	227